Distorted molecules: calculated positions (Å) and forces (eV/Å, ±0.009); atoms in the order of the SMILES, hydrogens last

O=[N+]([O-])/C=C/Br

Energy above the relaxed shape: 0.393 eV

O1: at (-2.109, 0.523, -0.792); force (-5.510, 3.485, 0.809)
N2: at (-1.075, 0.040, -0.735); force (4.960, -4.382, -1.904)
O3: at (-0.695, -0.775, -1.613); force (0.642, 0.420, 0.884)
C4: at (-0.170, 0.303, 0.370); force (-1.205, 1.597, 0.621)
C5: at (1.047, -0.180, 0.360); force (1.216, -1.530, 0.050)
Br6: at (2.291, 0.115, 1.730); force (-0.225, 0.184, -0.063)
H7: at (-0.608, 1.007, 1.094); force (0.423, -0.496, -0.440)
H8: at (1.387, -0.955, -0.337); force (-0.302, 0.723, 0.043)

Bond to hydrogen, length, relaxed length, force on H away from its neighbour:
C4–H7 1.101 1.075 -0.775
C5–H8 1.096 1.078 -0.632

O=C(Cc1ccncc1)/N=C\S

Energy above the relaxed shape: 5.540 eV

O1: at (-2.087, 0.397, 1.980); force (-6.983, -0.745, 1.741)
C2: at (-1.001, 0.539, 1.723); force (7.617, 3.670, -2.695)
C3: at (0.071, -0.445, 1.666); force (5.763, 3.890, 2.239)
C4: at (0.577, -0.632, 0.303); force (-4.534, -4.691, -1.351)
C5: at (1.792, -0.190, -0.312); force (-6.436, -3.638, -1.099)
C6: at (1.816, -0.299, -1.623); force (-6.170, -5.663, -0.756)
N7: at (0.930, -1.324, -2.432); force (3.764, 3.989, 1.006)
C8: at (-0.050, -1.792, -1.804); force (-3.438, -2.751, 2.834)
C9: at (-0.418, -1.582, -0.329); force (6.797, 3.738, -4.574)
N10: at (-0.349, 1.938, 1.320); force (-2.926, -1.046, -0.911)
C11: at (-0.854, 2.538, 0.275); force (2.584, 1.824, 0.567)
S12: at (-1.911, 2.018, -1.091); force (2.160, 3.379, -1.367)
H13: at (-0.142, -1.306, 2.152); force (-0.899, -2.741, 1.273)
H14: at (1.086, 0.033, 2.295); force (-2.997, -1.030, -1.248)
H15: at (2.193, 0.535, 0.147); force (4.063, 4.844, 3.556)
H16: at (2.606, -0.211, -2.130); force (5.844, 1.841, -4.185)
H17: at (-0.669, -2.593, -2.372); force (0.838, 1.439, 0.858)
H18: at (-1.348, -1.955, -0.109); force (-1.784, -0.525, 1.616)
H19: at (-0.387, 3.602, 0.123); force (-1.031, -1.972, -0.046)
H20: at (-2.320, 1.190, -0.313); force (-2.229, -3.814, 2.542)

Bond to hydrogen, length, relaxed length, force on H away from its neighbour:
C3–H13 1.011 1.086 3.135
C3–H14 1.286 1.088 -3.358
C5–H15 0.947 1.082 7.151
C6–H16 0.943 1.082 7.319
C8–H17 1.161 1.082 -1.860
C9–H18 1.026 1.082 2.155
C11–H19 1.172 1.086 -2.195
S12–H20 1.208 1.338 5.008